Enthalpies of isomers (calculated, isolated molecules, 298.15 K)

C12H24N3OP (±1.1 kJ/mol):

isomer: relative enthalpy (kJ/mol)
- CC(=O)N[C@H]1[C@H]2CNCN[C@@H]2CC[C@@H]1P(C)C: 27.6
- CC(=O)N[C@H]1[C@H]2CNCN[C@H]2CC[C@@H]1P(C)C: 18.3
- CC(=O)N[C@H]1[C@H]2CNCN[C@@H]2CC[C@H]1P(C)C: 0.0
- CC(=O)N[C@H]1[C@H]2CNCN[C@H]2CC[C@H]1P(C)C: 31.0

C7H14OS (±0.8 kJ/mol):

- CS[C@H]1CCC[C@@H]1CO: 0.0
- CS[C@H]1CCC[C@H]1CO: 2.4

C18H27NO3S (±1.4 kJ/mol):

- CC(C)c1cccc2c1[C@H](C(C)(C)C)CC[C@H]2S(=O)(=O)NC=O: 0.0
- CC(C)c1cccc2c1[C@H](C(C)(C)C)CC[C@@H]2S(=O)(=O)NC=O: 16.2

C8H12ClN5O5S (±1.3 kJ/mol):

- NC(=O)c1nc(S(=O)(=O)[C@]2(Cl)CCNC[C@H]2NO)no1: 0.0
- NC(=O)c1nc(S(=O)(=O)[C@]2(Cl)CCNC[C@@H]2NO)no1: 15.6

C9H13NO (±2 kJ/mol):

- CNc1ccc(C)cc1OC: 0.0
- C=CC[C@H](CC=O)CCC#N: 54.2
- C#CCC(=O)N(C)CC1CC1: 199.2
- CC#CC/C(=N\O)C1CCC1: 323.9
- CC#CC/C(CC(C)=O)=N/C: 160.5

C18H19N3O2 (±4 kJ/mol):

- O=Cc1cc(C=O)c2cnc(/C=C/N3CCCCCC3)cc2n1: 147.8
- O=C(C[C@H]1NCC[C@H]1C(=O)Nc1ccccn1)c1ccccc1: 0.0
- CCOc1cnc(OCc2ccc3cc(CN)ccc3c2)cn1: 94.2
- COc1cc(NCc2cccc3ccccc23)c(OC)c(N)n1: 61.6

C11H12BrN5O2 (±3 kJ/mol):

- CCO/C(=N/c1ccnc(OC)n1)n1nccc1Br: 0.0
- C#C[C@H]1C[C@H]2C[C@@](O)(Br)[C@H]2[C@@H]1C(=O)n1nnnc1N: 158.9

C13H26BNO8S (±1.4 kJ/mol):

- CCO[C@H](N[C@@H]1CO[C@H](B(O)O)C[C@@H]1S(C)(=O)=O)[C@H]1CCOCO1: 20.2
- CCO[C@H](N[C@H]1CO[C@@H](B(O)O)C[C@H]1S(C)(=O)=O)[C@@H]1CCOCO1: 0.0
- CCO[C@H](N[C@@H]1CO[C@H](B(O)O)C[C@@H]1S(C)(=O)=O)[C@@H]1CCOCO1: 8.3